Computed enthalpies of isomers (isolated molecules, 298.15 K)

**C4H4F2N4O (±0.2 kcal/mol)**

isomer	ΔH relative to the lowest isomer listed (kcal/mol)
O/N=C\c1nn[nH]c1C(F)F	1.0
O/N=C/c1nn[nH]c1C(F)F	0.0

**C12H13N3O3S (±0.8 kcal/mol)**

isomer	ΔH relative to the lowest isomer listed (kcal/mol)
O=S(=O)(N[C@H]1CCOC1)c1cncc2cnccc12	8.2
CCOc1nc(O)ccc1CCC(=O)c1csnn1	0.0
Cc1[nH]c(S)c([N+](=O)[O-])c1Oc1ccccc1CN	61.1
O=S(=O)(Nc1nnco1)c1ccc2c(c1)CCCC2	6.9
CCc1ccncc1S(=O)(=O)[C@H]1CCc2nonc21	54.3

**C7H17NO2SSi (±0.5 kcal/mol)**

isomer	ΔH relative to the lowest isomer listed (kcal/mol)
C/N=C(/CS(C)(=O)=O)[Si](C)(C)C	19.3
C[S@](=O)CC(=O)NC[Si](C)(C)C	3.8
C[S@](=O)CNC(=O)C[Si](C)(C)C	0.0

**C12H13NO3 (±0.3 kcal/mol)**

isomer	ΔH relative to the lowest isomer listed (kcal/mol)
CC(=O)O[C@H](C=O)/C=C/c1ccc(N)cc1	0.0
CC(=O)O[C@H](C=O)/C=C\c1ccc(N)cc1	1.7

**C13H14O2 (±0.7 kcal/mol)**

isomer	ΔH relative to the lowest isomer listed (kcal/mol)
COc1ccc(C=C=CCC(C)=O)cc1	49.3
CC(=O)c1cccc(C(=O)CC2CC2)c1	21.9
COCc1ccc(-c2ccc(C)cc2)o1	25.1
COC(=O)CC#CCCc1ccccc1	37.0
CC(=O)[C@H]1CCCc2ccc(C=O)cc21	0.0
Cc1ccc(/C=C/C=C/CC(=O)O)cc1	6.7

**C7H17NOSi (±0.2 kcal/mol)**

isomer	ΔH relative to the lowest isomer listed (kcal/mol)
C/N=C(\COC)[Si](C)(C)C	0.0
C/N=C(/COC)[Si](C)(C)C	0.8

**C7H14Br2NOPS (±0.2 kcal/mol)**

isomer	ΔH relative to the lowest isomer listed (kcal/mol)
C[P@](CBr)[C@H]1NC[C@@H](Br)[C@@H](CO)S1	1.4
C[P@](CBr)[C@H]1NC[C@@H](Br)[C@H](CO)S1	0.0
C[P@](CBr)[C@H]1NC[C@H](Br)[C@H](CO)S1	1.4
C[P@](CBr)[C@H]1NC[C@H](Br)[C@@H](CO)S1	0.0

**C4H6N2O2 (±0.18 kcal/mol)**

isomer	ΔH relative to the lowest isomer listed (kcal/mol)
C/N=C/C=C/[N+](=O)[O-]	0.0
C/N=C\C=C\[N+](=O)[O-]	4.2
C/N=C\C=C/[N+](=O)[O-]	7.9
C/N=C/C=C\[N+](=O)[O-]	2.0